A relaxed molecule, calculated positions (Å). Atoms in the order of the SMILES, hydrogens last

atom x y z
C1 -0.59 -1.14 2.37
C2 -0.07 -0.14 1.39
O3 1.04 0.31 1.34
O4 -1.04 0.22 0.50
C5 -0.58 1.07 -0.53
C6 0.30 0.31 -1.49
O7 0.46 -0.89 -1.53
O8 0.88 1.15 -2.35
O9 1.67 0.43 -3.31
H10 -0.62 -2.11 1.88
H11 -1.60 -0.89 2.68
H12 0.08 -1.19 3.22
H13 -1.46 1.42 -1.06
H14 -0.03 1.92 -0.13
H15 1.55 -0.48 -2.98

Bonds of each atom but hydrogen, with their lengths:
C1: C2 1.49, H10 1.09, H11 1.09, H12 1.08
C2: C1 1.49, O3 1.20, O4 1.36
O3: C2 1.20
O4: C2 1.36, C5 1.41
C5: O4 1.41, C6 1.51, H13 1.09, H14 1.09
C6: C5 1.51, O7 1.21, O8 1.33
O7: C6 1.21
O8: C6 1.33, O9 1.44
O9: O8 1.44, H15 0.98

Double bonds: C2=O3, C6=O7

SMILES: CC(=O)OCC(=O)OO